Geometry (computed, isolated molecules, Å, at the energy minimum)

**O=C[C@@H](/C=C/Oc1ccccc1)CO, C11H12O3**

26
O=C[C@@H](/C=C/Oc1ccccc1)CO C11H12O3
O 1.1636 -2.2889 3.8532
H -0.2644 -2.2757 2.4403
C 0.7798 -2.0630 2.7290
C 0.4476 0.0003 0.0255
O 3.2085 -0.4097 3.1852
C -1.0926 2.3758 -2.1106
H 3.6871 -0.9081 1.2918
O -0.0135 1.2202 -0.3756
C 1.0313 -0.1579 1.2106
H -0.3544 3.1537 -1.9815
H 1.6028 -2.1609 0.7966
H -3.6849 -0.4589 -2.4964
C -1.0214 1.2413 -1.3087
H 2.7869 -0.8357 3.9374
C 3.0876 -1.3116 2.1052
C 1.6412 -1.4603 1.6391
C -1.9555 0.2203 -1.4349
C -2.1025 2.4802 -3.0552
H -3.8182 1.5401 -3.9473
H -1.9186 -0.6407 -0.7835
H 1.0939 0.6763 1.8967
H -2.1572 3.3606 -3.6794
H 3.4841 -2.2950 2.3713
C -2.9582 0.3345 -2.3951
C -3.0366 1.4579 -3.2065
H 0.3634 -0.7950 -0.7072

Rotational constants (GHz): 2.066, 0.245, 0.226

**O=C[C@@H](/C=C\Oc1ccccc1)CO, C11H12O3**

26
O=C[C@@H](/C=C\Oc1ccccc1)CO C11H12O3
O -3.4883 2.8459 -0.6553
C -2.2877 0.7758 -0.1802
C -3.2789 0.3341 0.8739
C 4.3668 -0.8838 0.4913
H -2.8654 -0.3132 1.6660
H -0.0809 -1.8387 -0.9372
C -0.4989 -0.9565 -0.4693
H 4.1931 -0.8494 2.6323
H 1.7622 -0.5772 -1.6664
H -2.2573 -0.9774 -1.5532
H -4.2260 2.5634 -0.1070
C 3.6649 -0.7981 1.6911
C 1.6094 -0.5928 0.4762
C 2.2849 -0.6548 1.6893
H -1.5021 1.3267 0.3450
C -2.9458 1.6730 -1.2208
C 2.2945 -0.6621 -0.7300
H 4.2164 -0.8679 -1.6485
H 5.4406 -0.9986 0.4974
O 0.2449 -0.4163 0.5405
H 1.7205 -0.5932 2.6082
O -4.4509 0.6334 0.8722
H -3.7127 1.1018 -1.7535
C 3.6787 -0.8143 -0.7128
H -2.1982 1.9889 -1.9456
C -1.6840 -0.4485 -0.8035

Rotational constants (GHz): 1.861, 0.262, 0.252

**O=C[C@@H](/C=C\S)C1CC1, C7H10OS**

19
O=C[C@@H](/C=C\S)C1CC1 C7H10OS
C -0.9238 -0.8041 0.2985
H 1.5146 2.4014 -0.6776
H 0.0383 0.6944 -0.8874
H -1.4066 -2.7516 -0.6576
C -0.2029 1.4363 1.0711
H -3.1221 -1.0568 0.0576
O -0.2183 2.5990 0.7398
H 1.6064 -1.1049 0.9689
S 2.7461 1.9262 -0.9079
C 0.0960 0.2932 0.1287
C -1.2049 -1.7118 -0.8621
C 2.6087 0.4332 -0.0079
H -2.3744 0.1681 -1.0619
C 1.4961 -0.1889 0.4016
H -0.3839 1.1485 2.1226
H -0.6620 -1.5233 -1.7766
H -0.9514 -1.2550 1.2828
C -2.2310 -0.6981 -0.4329
H 3.5752 -0.0058 0.2002

Rotational constants (GHz): 2.218, 0.827, 0.695

**O=C[C@@H](/C=C/S)CCl, C5H7ClOS**

15
O=C[C@@H](/C=C/S)CCl C5H7ClOS
H 1.1763 -0.7321 2.0275
O -0.5449 0.0179 2.7535
C 0.9932 -0.8635 -1.4041
C 0.1562 0.5144 0.5019
H 1.0837 1.0640 0.3154
H -0.8576 -1.1964 -0.4624
S 0.9859 -2.1327 -2.6057
C 0.2760 -0.1103 1.8793
C -1.0240 1.4689 0.4657
C 0.0457 -0.5960 -0.5034
H 1.8870 -0.2539 -1.4580
H -1.9639 0.9349 0.5664
Cl -1.0727 2.3513 -1.0821
H -0.9549 2.2065 1.2581
H -0.1860 -2.6730 -2.2521

Rotational constants (GHz): 1.562, 0.785, 0.546

**O=C[C@@H](/C=C/S)Cc1ccccc1, C11H12OS**

25
O=C[C@@H](/C=C/S)Cc1ccccc1 C11H12OS
C 0.3321 0.2991 1.4758
C -0.9320 0.2938 0.6638
H 2.2821 -3.0305 -1.7182
H 1.5603 0.1468 -2.1329
C -2.6924 1.5136 -0.4694
C -3.2322 0.3203 -0.9373
H 1.4487 1.3008 -0.0830
C 1.5717 0.4409 0.5851
C 1.8176 -0.7757 -0.2612
C 1.7802 -0.7674 -1.5950
C -1.5515 1.4970 0.3246
H -1.0154 -1.8379 0.4447
H -1.1388 2.4282 0.6931
S 2.0263 -2.1256 -2.6698
H -3.0392 -1.8172 -0.9619
H -3.1618 2.4551 -0.7182
O 2.8656 0.6958 2.6052
C -2.6253 -0.8851 -0.6037
C 2.8204 0.7076 1.4002
H 3.7288 0.9023 0.8018
H -4.1197 0.3300 -1.5538
H 2.0171 -1.7012 0.2712
H 0.4197 -0.6181 2.0595
H 0.3216 1.1232 2.1891
C -1.4838 -0.8959 0.1905

Rotational constants (GHz): 0.718, 0.510, 0.328

**O=C[C@@H](/C=C\S)Cc1ccccc1, C11H12OS**

25
O=C[C@@H](/C=C\S)Cc1ccccc1 C11H12OS
C 1.1304 1.8742 1.9061
H -1.2952 -2.2461 -1.5650
H 1.2947 1.1156 3.9087
C 1.2356 -0.4642 2.4551
C 1.0377 1.5488 0.5571
C -2.1999 -1.2462 0.0012
H 1.3432 0.6126 -1.9422
H 1.2743 -1.0915 -1.5455
H -1.4508 0.8205 0.8229
O 0.0390 -0.2565 -3.9890
C 1.0348 0.2155 0.1404
C 0.8394 -0.1194 -1.3110
C -0.8531 -0.1865 -3.1806
C -0.6504 -0.1358 -1.6804
C -1.4078 -1.2837 -1.0765
H 0.9682 2.3370 -0.1829
H -1.9095 -0.1666 -3.5038
H 1.1439 -1.8216 0.7952
C 1.1420 -0.7849 1.1049
H -2.7153 -2.1469 0.3076
H -1.1177 0.7991 -1.3481
H 1.1329 2.9110 2.2120
S -2.5551 0.1023 1.0633
H 1.3132 -1.2524 3.1907
C 1.2256 0.8658 2.8597

Rotational constants (GHz): 0.962, 0.535, 0.410